# Electron affinities of radicals (computed, gas phase, 298.15 K, ±2 kJ/mol)

radical,anion,electron affinity (kJ/mol)
[CH2]C(=O)c1ccc(Cl)o1,[CH2-]C(=O)c1ccc(Cl)o1,215
[CH2]C(=O)c1ccc(F)o1,[CH2-]C(=O)c1ccc(F)o1,210